**Computed reaction energies (gas phase, 298.15 K, from a machine-learned potential, ±3 kJ/mol)**

| reaction | type | heat of reaction (kJ/mol) | Gibbs energy of reaction (kJ/mol) |
| --- | --- | --- | --- |
| COc1ccc(Cl)nc1N(C)C + Cl (hydrogen chloride) -> COc1cccnc1N(C)C + ClCl (chlorine) | reverse of the chlorination of the aromatic ring | 129 | 128 |
| COc1c([N+](=O)[O-])ccnc1N(C)C + O (water) -> COc1cccnc1N(C)C + O[N+](=O)[O-] (nitric acid) | reverse of the nitration of the aromatic ring with nitric acid | 103 | 99 |
| COc1c([N+](=O)[O-])ccnc1O + O (water) -> COc1cccnc1O + O[N+](=O)[O-] (nitric acid) | reverse of the nitration of the aromatic ring with nitric acid | 97 | 93 |
| COc1cc(Cl)cnc1O + Cl (hydrogen chloride) -> COc1cccnc1O + ClCl (chlorine) | reverse of the chlorination of the aromatic ring | 118 | 116 |